## Heats of reaction (calculated, isolated molecules, 298.15 K, ±0.5 to 1 kcal/mol)

reaction: type | reaction enthalpy (kcal/mol) | Gibbs energy of reaction (kcal/mol)
- C=CC(C(=C)C)C(Cl)C(C=C)c1ccncc1 + Cl ⇌ C=CC(CC(C=C)c1ccncc1)C(=C)C + ClCl: reverse of the chlorination of a saturated carbon | 27.7 | 26.9
- O=C(CO)N(CCl)C[N+](=O)[O-] + Cl ⇌ CN(C[N+](=O)[O-])C(=O)CO + ClCl: reverse of the chlorination of a saturated carbon | 27.8 | 27.3
- CC + Cc1cc(N=Cc2ccnc(N)c2)cnc1C=NO ⇌ CCc1cc(N=Cc2ccnc(N)c2)cnc1C=NO + C: reverse of the exchange of groups with methane | -2.6 | -1.5
- CC(N)C#N + CS ⇌ N#CC(N)CS + C: reverse of the exchange of groups with methane | -3.9 | -1.5
- C=C(C)C1CCC=C1C(C)(O)O ⇌ C=C(C)C1CCC=C1C(C)=O + O: reverse of the hydration of the carbonyl group | 3.4 | -9.3
- COC=O + COc1cc(C)cc(Cl)c1 ⇌ COC(=O)c1cc(Cl)cc(OC)c1 + C: reverse of the exchange of groups with methane | -9.4 | -6.5
- C#CCC(O)C(O)(CC1CO1)OC ⇌ C#CCC(O)C(=O)CC1CO1 + CO: reverse of the addition of methanol to the carbonyl group | 9.7 | -3.0
- CC(C)(C)N1CC(C(=O)O)CC1=O + N ⇌ CC(C)(C)N1CC(C(N)=O)CC1=O + O: reverse of the hydrolysis of the C(=O)-N bond | -1.3 | -1.6
- SC1CCCO1 + O=C=O ⇌ O=C(O)C1COC(S)C1: reverse of the loss of carbon dioxide | 6.1 | 17.1
- CC(N)=O + CCCCSC ⇌ CSCCC(C)C(N)=O + C: reverse of the exchange of groups with methane | -6.1 | -1.6